## Calculated conformers (isolated molecules, atoms numbered as in the SMILES, hydrogens last, from a machine-learned potential, ±0.4 kJ/mol)

### C1CN[C@@H]2C[C@@H]3COCC[C@@H]3C[C@@H]2C1

conformer: shape, relative energy (kJ/mol)
1: differs in other angles, 0.0
2: differs in other angles, 6.2
3: differs in other angles, 10.8
4: differs in other angles, 15.3
5: differs in other angles, 22.0

### C1CN[C@@H]2C[C@@H]3COCC[C@@H]3C[C@H]2C1

1: C5 on C4 equatorial; C12 on C13 equatorial; N3 on C4 equatorial; C7 on C6 equatorial; C10 on C11 axial; C14 on C13 equatorial; C5 on C6 axial; C12 on C11 equatorial, 0.0
2: differs in other angles, 24.1
3: differs in other angles, 27.9
4: differs in other angles, 31.0

### C1CN[C@@H]2C[C@@H]3COCC[C@H]3C[C@@H]2C1

1: C5 on C4 axial; C12 on C13 equatorial; N3 on C4 equatorial; C7 on C6 equatorial; C10 on C11 equatorial; C14 on C13 axial; C5 on C6 equatorial; C12 on C11 equatorial, 0.0
2: differs in other angles, 21.6